## Computed electron affinities of radicals (isolated molecules, 298.15 K, ±1.9 kJ/mol)

radical: anion | electron affinity (kJ/mol)
[C]#CCC=CCCC: [C-]#CCC=CCCC | 285